Bond strengths, calculated (isolated molecules, 298.15 K, ±1.9 kJ/mol):

**C=C(C)PCN**

| bond | radicals formed | bond dissociation enthalpy (kJ/mol) |
| --- | --- | --- |
| C-H | [CH]=C(C)PCN + [H] | 455 |
| N-H | C=C(C)PC[NH] + [H] | 406 |
| C-C | C=[C]PCN + [CH3] | 389 |
| C-H | [CH2]C(=C)PCN + [H] | 369 |
| C-H | C=C(C)P[CH]N + [H] | 360 |
| C-N | [CH2]PC(=C)C + [NH2] | 338 |
| C-P | C=[C]C + NC[PH] | 338 |
| P-H | C=C(C)[P]CN + [H] | 329 |
| C-P | C=C(C)[PH] + [CH2]N | 249 |

**OCCN=CCCl**

| bond | radicals formed | bond dissociation enthalpy (kJ/mol) |
| --- | --- | --- |
| O-H | [O]CCN=CCCl + [H] | 444 |
| C-H | OCCN=[C]CCl + [H] | 416 |
| C-O | [OH] + [CH2]CN=CCCl | 402 |
| C-H | O[CH]CN=CCCl + [H] | 398 |
| C-C | [CH]=NCCO + [CH2]Cl | 368 |
| C-H | OCCN=C[CH]Cl + [H] | 365 |
| C-H | OC[CH]N=CCCl + [H] | 360 |
| C-N | [CH2]CO + [N]=CCCl | 329 |
| C-C | [CH2]O + [CH2]N=CCCl | 319 |
| C-Cl | [CH2]C=NCCO + [Cl] | 300 |

**CC#CC(N)C(=O)O**

| bond | radicals formed | bond dissociation enthalpy (kJ/mol) |
| --- | --- | --- |
| C-C | [CH3] + [C]#CC(N)C(=O)O | 527 |
| O-H | CC#CC(N)C([O])=O + [H] | 457 |
| C-O | CC#CC(N)[C]=O + [OH] | 454 |
| N-H | CC#CC([NH])C(=O)O + [H] | 428 |
| C-C | [C]#CC + N[CH]C(=O)O | 422 |
| C-H | [CH2]C#CC(N)C(=O)O + [H] | 382 |
| C-C | CC#C[CH]N + O=[C]O | 303 |
| C-H | CC#C[C](N)C(=O)O + [H] | 296 |
| C-N | CC#C[CH]C(=O)O + [NH2] | 289 |

**CNC1CCOC1S**

| bond | radicals formed | bond dissociation enthalpy (kJ/mol) |
| --- | --- | --- |
| C-H | CNC1[CH]COC1S + [H] | 413 |
| C-H | CNC1C[CH]OC1S + [H] | 398 |
| N-H | C[N]C1CCOC1S + [H] | 396 |
| C-H | [CH2]NC1CCOC1S + [H] | 387 |
| C-H | CNC1CCO[C]1S + [H] | 381 |
| C-H | CN[C]1CCOC1S + [H] | 376 |
| S-H | CNC1CCOC1[S] + [H] | 365 |
| C-N | [CH3] + [NH]C1CCOC1S | 343 |
| C-N | C[NH] + SC1[CH]CCO1 | 338 |
| C-S | CNC1[CH]OCC1 + [SH] | 300 |

**NN1CCC(O)CC1=O**

| bond | radicals formed | bond dissociation enthalpy (kJ/mol) |
| --- | --- | --- |
| O-H | NN1CCC([O])CC1=O + [H] | 448 |
| C-H | NN1C[CH]C(O)CC1=O + [H] | 423 |
| C-O | NN1CC[CH]CC1=O + [OH] | 401 |
| C-H | NN1CCC(O)[CH]C1=O + [H] | 400 |
| C-H | NN1CC[C](O)CC1=O + [H] | 397 |
| C-H | NN1[CH]CC(O)CC1=O + [H] | 383 |
| N-H | [NH]N1CCC(O)CC1=O + [H] | 348 |
| N-N | [NH2] + O=C1CC(O)CC[N]1 | 315 |

**OC(Cl)CF**

| bond | radicals formed | bond dissociation enthalpy (kJ/mol) |
| --- | --- | --- |
| C-F | [CH2]C(O)Cl + [F] | 465 |
| O-H | [O]C(Cl)CF + [H] | 448 |
| C-H | OC(Cl)[CH]F + [H] | 419 |
| C-H | O[C](Cl)CF + [H] | 402 |
| C-O | [OH] + FC[CH]Cl | 401 |
| C-C | O[CH]Cl + [CH2]F | 369 |
| C-Cl | O[CH]CF + [Cl] | 342 |